Bonds broken and formed (calculated, gas phase, 298.15 K, bond dissociation enthalpies in kcal/mol, from a machine-learned potential, ±0.5 kcal/mol)

COC(=O)c1ncccc1Cl + [H][H] (hydrogen) → COC(=O)c1ccccn1 (2-methoxycarbonylpyridine) + Cl (hydrogen chloride): ΔH -20.4 kcal/mol
  broken: C-Cl in COC(=O)c1ncccc1Cl 93.3, H-H in [H][H] (hydrogen) 104.1
  formed: C-H in COC(=O)c1ccccn1 (2-methoxycarbonylpyridine) 114.8, Cl-H in Cl (hydrogen chloride) 103.0

COC(=O)c1ncccc1F + O (water) → COC(=O)c1ncccc1O + F (hydrogen fluoride): ΔH -14.3 kcal/mol
  broken: C-F in COC(=O)c1ncccc1F 122.7, O-H in O (water) 118.6
  formed: C-O in COC(=O)c1ncccc1O 119.3, F-H in F (hydrogen fluoride) 136.3